Vibrations (computed, gas phase, harmonic):

**CN(C)[C@H]1[C@@H](C(N)=O)C[C@H]1N(C)c1c[nH]cn1, C11H19N5O**

Frequencies (harmonic, cm-1): 41, 57, 63, 70, 109, 136, 143, 170, 194, 201, 242, 258, 276, 282, 316, 329, 346, 388, 396, 422, 443, 488, 499, 549, 589, 641, 643, 653, 656, 671, 702, 739, 756, 782, 793, 823, 938, 946, 954, 976, 991, 1026, 1059, 1075, 1090, 1096, 1108, 1116, 1137, 1148, 1153, 1165, 1188, 1193, 1211, 1221, 1236, 1247, 1264, 1286, 1299, 1313, 1332, 1350, 1367, 1388, 1410, 1420, 1442, 1461, 1476, 1484, 1494, 1495, 1502, 1511, 1516, 1517, 1529, 1534, 1618, 1634, 1757, 2976, 2992, 3004, 3010, 3068, 3076, 3081, 3082, 3086, 3101, 3125, 3130, 3144, 3152, 3265, 3295, 3477, 3659, 3686
Zero-point energy: 813.2 kJ/mol
Entropy at 298.15 K (vibrations below 60 cm^-1 counted as 60): 542.3 J/(mol K)
Rotational constants (GHz): 1.021, 0.286, 0.260

**CN(C)[C@H]1[C@H](C=O)[C@]2([Si](C)(C)C)CCCC[C@@]12C, C15H29NOSi**

Frequencies (harmonic, cm-1): 36, 58, 87, 107, 114, 151, 158, 174, 195, 201, 205, 214, 218, 228, 241, 243, 246, 260, 264, 270, 271, 300, 318, 338, 354, 372, 399, 418, 451, 476, 506, 522, 542, 624, 633, 661, 682, 686, 689, 695, 770, 776, 794, 804, 821, 843, 854, 861, 873, 890, 914, 943, 948, 959, 988, 1018, 1024, 1027, 1062, 1075, 1087, 1092, 1121, 1138, 1151, 1175, 1182, 1188, 1202, 1220, 1241, 1253, 1272, 1276, 1283, 1289, 1294, 1297, 1303, 1319, 1347, 1361, 1373, 1382, 1397, 1414, 1419, 1441, 1461, 1465, 1468, 1472, 1475, 1477, 1484, 1491, 1494, 1501, 1503, 1504, 1509, 1516, 1521, 1527, 1535, 1762, 2908, 2945, 2948, 2959, 3023, 3023, 3026, 3029, 3039, 3043, 3049, 3050, 3057, 3072, 3082, 3087, 3087, 3092, 3094, 3098, 3100, 3120, 3124, 3128, 3132, 3144, 3153, 3156, 3159
Zero-point energy: 1097.3 kJ/mol
Entropy at 298.15 K (vibrations below 60 cm^-1 counted as 60): 604.0 J/(mol K)
Rotational constants (GHz): 0.453, 0.376, 0.339

**CN(C)[C@H]1[C@H](/C=N/O)[C@@](C(F)(F)F)(S(C)(=O)=O)CC[C@H]1Cl, C11H18ClF3N2O3S**

Frequencies (harmonic, cm-1): 23, 47, 56, 74, 83, 87, 105, 146, 152, 168, 183, 209, 225, 235, 245, 254, 263, 264, 268, 286, 293, 308, 317, 326, 350, 359, 375, 391, 414, 440, 486, 510, 515, 528, 547, 564, 576, 604, 649, 661, 742, 763, 782, 828, 867, 917, 931, 943, 963, 978, 986, 991, 1024, 1073, 1075, 1082, 1098, 1121, 1129, 1137, 1164, 1176, 1180, 1186, 1218, 1223, 1235, 1253, 1261, 1288, 1294, 1313, 1334, 1350, 1356, 1374, 1383, 1384, 1390, 1419, 1421, 1446, 1452, 1460, 1469, 1480, 1488, 1493, 1499, 1502, 1516, 1531, 1705, 2956, 3008, 3038, 3058, 3066, 3071, 3076, 3079, 3091, 3106, 3109, 3114, 3137, 3142, 3142, 3174, 3211, 3838
Zero-point energy: 799.5 kJ/mol
Entropy at 298.15 K (vibrations below 60 cm^-1 counted as 60): 634.5 J/(mol K)
Rotational constants (GHz): 0.346, 0.245, 0.215

**CN(C)[C@H]1[C@H](Cl)CC[C@](C(F)(F)F)(S(C)(=O)=O)[C@@H]1/C=N/O, C11H18ClF3N2O3S**

Frequencies (harmonic, cm-1): 35, 57, 59, 72, 85, 91, 104, 150, 160, 175, 201, 214, 219, 231, 236, 244, 247, 264, 267, 275, 280, 297, 308, 321, 327, 356, 369, 398, 399, 424, 460, 472, 494, 530, 541, 563, 569, 584, 634, 670, 726, 780, 810, 830, 880, 904, 935, 954, 969, 974, 986, 1006, 1028, 1074, 1083, 1099, 1101, 1122, 1125, 1148, 1169, 1175, 1185, 1204, 1210, 1230, 1238, 1245, 1280, 1287, 1299, 1315, 1337, 1343, 1352, 1358, 1376, 1377, 1390, 1401, 1423, 1444, 1451, 1458, 1466, 1478, 1489, 1489, 1500, 1504, 1517, 1532, 1698, 2968, 3003, 3045, 3048, 3067, 3068, 3071, 3072, 3074, 3088, 3102, 3114, 3118, 3147, 3169, 3189, 3200, 3844
Zero-point energy: 798.7 kJ/mol
Entropy at 298.15 K (vibrations below 60 cm^-1 counted as 60): 637.5 J/(mol K)
Rotational constants (GHz): 0.354, 0.239, 0.193